# Computed geometry of O=C(Cc1ccc(Cl)cc1)O/N=C/Cl, C9H7Cl2NO2 (gas phase, Å, at the energy minimum)

Rotational constants (GHz): 0.673, 0.311, 0.230

21
O=C(Cc1ccc(Cl)cc1)O/N=C/Cl
O -2.1013 1.6299 -1.9572
C -1.8939 1.0110 -0.9569
C -1.0362 1.4797 0.1916
C 0.3210 0.8151 0.1481
C 0.7444 -0.0270 1.1724
C 1.9967 -0.6283 1.1277
C 2.8254 -0.3842 0.0418
Cl 4.3869 -1.1283 -0.0212
C 2.4233 0.4489 -0.9940
C 1.1705 1.0448 -0.9336
O -2.4471 -0.2494 -0.8855
N -2.2029 -0.9020 0.3374
C -2.6007 -2.1024 0.2363
Cl -2.4381 -3.1282 1.5877
H -0.9358 2.5540 0.0558
H -1.5231 1.2779 1.1406
H 0.0877 -0.2236 2.0083
H 2.3286 -1.2784 1.9232
H 3.0839 0.6277 -1.8290
H 0.8493 1.6938 -1.7381
H -3.0385 -2.5309 -0.6555